**Enthalpies of isomers of C16H14O2 (computed, isolated molecules, 298.15 K, machine-learned potential, ±0.012 eV)**

isomer: ΔH relative to the lowest isomer listed (eV)
C=C/C=C(\C(=O)c1ccco1)c1ccc(C)cc1: 0.020
C=C/C=C(/C(=O)c1ccco1)c1ccc(C)cc1: 0.000